# Enthalpies of homolysis (computed, isolated molecules, 298.15 K, ±2 kJ/mol)

## COc1ccc(CC(=O)NCC2CO2)cc1

bond	radicals formed	enthalpy of homolysis (kJ/mol)
C-H	COc1[c]cc(CC(=O)NCC2CO2)cc1 + hydrogen atom, [H]	471
C-H	COc1c[c]c(CC(=O)NCC2CO2)cc1 + hydrogen atom, [H]	471
N-H	COc1ccc(CC(=O)[N]CC2CO2)cc1 + hydrogen atom, [H]	460
C-H	COc1ccc(CC(=O)NCC2[CH]O2)cc1 + hydrogen atom, [H]	435
C-H	COc1ccc(CC(=O)NC[C]2CO2)cc1 + hydrogen atom, [H]	432
C-O	methoxy radical, C[O] + O=C(Cc1cc[c]cc1)NCC1CO1	426
C-C	COc1cc[c]cc1 + [CH2]C(=O)NCC1CO1	424
C-N	COc1ccc(C[C]=O)cc1 + [NH]CC1CO1	416
C-H	[CH2]Oc1ccc(CC(=O)NCC2CO2)cc1 + hydrogen atom, [H]	408
C-N	COc1ccc(CC([NH])=O)cc1 + [CH2]C1CO1	400
C-C	[CH2]NC(=O)Cc1ccc(OC)cc1 + [CH]1CO1	379
C-H	COc1ccc(CC(=O)N[CH]C2CO2)cc1 + hydrogen atom, [H]	378
C-H	COc1ccc([CH]C(=O)NCC2CO2)cc1 + hydrogen atom, [H]	355
C-C	[CH2]c1ccc(OC)cc1 + O=[C]NCC1CO1	321
C-O	methyl radical, [CH3] + [O]c1ccc(CC(=O)NCC2CO2)cc1	270

## C=CC(SC=CC#N)C(C)=O

bond	radicals formed	enthalpy of homolysis (kJ/mol)
C-C	[CH]=CSC(C=C)C(C)=O + [C]#N	556
C-H	[CH]=CC(SC=CC#N)C(C)=O + hydrogen atom, [H]	469
C-H	C=[C]C(SC=CC#N)C(C)=O + hydrogen atom, [H]	455
C-H	C=CC(SC=[C]C#N)C(C)=O + hydrogen atom, [H]	449
C-H	C=CC(S[C]=CC#N)C(C)=O + hydrogen atom, [H]	442
C-H	[CH2]C(=O)C(C=C)SC=CC#N + hydrogen atom, [H]	405
C-S	C=CC([S])C(C)=O + [CH]=CC#N	378
C-C	C=CC([C]=O)SC=CC#N + methyl radical, [CH3]	364
C-C	vinyl radical, [CH]=C + CC(=O)[CH]SC=CC#N	362
C-H	C=C[C](SC=CC#N)C(C)=O + hydrogen atom, [H]	329
C-C	C=C[CH]SC=CC#N + acetyl radical, C[C]=O	273
C-S	C=C[CH]C(C)=O + N#CC=C[S]	209